**Enthalpies of homolysis (computed, gas phase, 298.15 K, ±0.5 kcal/mol)**

**CN(C)CC(O)CCO**

bond: radicals formed; enthalpy of homolysis (kcal/mol)
C-N: [CH3] (methyl radical) + C[N]CC(O)CCO; 77.5
C-N: C[N]C + [CH2]C(O)CCO; 82.4
C-C: [CH2]N(C)C + O[CH]CCO; 79.1
C-O: CN(C)C[CH]CCO + [OH] (hydroxyl radical); 94.5
C-C: CN(C)C[CH]O + [CH2]CO; 86.9
C-C: [CH2]C(O)CN(C)C + [CH2]O; 88.8
C-O: [CH2]CC(O)CN(C)C + [OH] (hydroxyl radical); 95.4
C-H: [CH2]N(C)CC(O)CCO + [H] (hydrogen atom); 92.7
C-H: CN(C)[CH]C(O)CCO + [H] (hydrogen atom); 94.3
C-H: CN(C)C[C](O)CCO + [H] (hydrogen atom); 92.1
O-H: CN(C)CC([O])CCO + [H] (hydrogen atom); 107.5
C-H: CN(C)CC(O)[CH]CO + [H] (hydrogen atom); 99.9
C-H: CN(C)CC(O)C[CH]O + [H] (hydrogen atom); 92.5
O-H: CN(C)CC(O)CC[O] + [H] (hydrogen atom); 105.3

**O=CC=CC(O)C(F)(F)F**

C-C: [CH]=O (formyl radical) + [CH]=CC(O)C(F)(F)F; 97.0
C-C: [CH]=CC=O + O[CH]C(F)(F)F; 97.8
C-O: O=CC=C[CH]C(F)(F)F + [OH] (hydroxyl radical); 80.1
C-C: O=CC=C[CH]O + F[C](F)F; 65.9
C-F: O=CC=CC(O)[C](F)F + [F] (fluorine atom); 127.3
C-H: O=[C]C=CC(O)C(F)(F)F + [H] (hydrogen atom); 90.5
C-H: O=C[C]=CC(O)C(F)(F)F + [H] (hydrogen atom); 109.9
C-H: O=CC=[C]C(O)C(F)(F)F + [H] (hydrogen atom); 109.3
C-H: O=CC=C[C](O)C(F)(F)F + [H] (hydrogen atom); 71.3
O-H: [O]C(C=CC=O)C(F)(F)F + [H] (hydrogen atom); 109.5

**CSc1cc2ccc(C#N)cc2o1**

C-S: [CH3] (methyl radical) + N#Cc1ccc2cc([S])oc2c1; 62.4
C-S: C[S] + N#Cc1ccc2c[c]oc2c1; 94.2
C-C: CSc1cc2cc[c]cc2o1 + [C]#N; 134.1
C-H: [CH2]Sc1cc2ccc(C#N)cc2o1 + [H] (hydrogen atom); 95.9
C-H: CSc1[c]c2ccc(C#N)cc2o1 + [H] (hydrogen atom); 120.8
C-H: CSc1cc2[c]cc(C#N)cc2o1 + [H] (hydrogen atom); 114.2
C-H: CSc1cc2c[c]c(C#N)cc2o1 + [H] (hydrogen atom); 115.0
C-H: CSc1cc2ccc(C#N)[c]c2o1 + [H] (hydrogen atom); 116.9

**Cn1cccn1**

C-N: [CH3] (methyl radical) + C1=C[N]N=C1; 94.8
C-H: [CH2]n1cccn1 + [H] (hydrogen atom); 94.2
C-H: Cn1[c]ccn1 + [H] (hydrogen atom); 119.3
C-H: Cn1c[c]cn1 + [H] (hydrogen atom); 120.5
C-H: Cn1cc[c]n1 + [H] (hydrogen atom); 117.4

**C#CCNS(=O)(=O)c1cccc(Cl)c1**

C-C: [C]#C + [CH2]NS(=O)(=O)c1cccc(Cl)c1; 118.4
C-N: C#C[CH2] + [NH]S(=O)(=O)c1cccc(Cl)c1; 76.7
N-S: C#CC[NH] + O=[S](=O)c1cccc(Cl)c1; 74.9
C-S: C#CCN[S](=O)=O + Clc1c[c]ccc1; 84.7
C-Cl: C#CCNS(=O)(=O)c1c[c]ccc1 + [Cl] (chlorine atom); 96.6
C-H: [C]#CCNS(=O)(=O)c1cccc(Cl)c1 + [H] (hydrogen atom); 133.7
C-H: C#C[CH]NS(=O)(=O)c1cccc(Cl)c1 + [H] (hydrogen atom); 84.5
N-H: C#CC[N]S(=O)(=O)c1cccc(Cl)c1 + [H] (hydrogen atom); 103.0
C-H: C#CCNS(=O)(=O)c1[c]ccc(Cl)c1 + [H] (hydrogen atom); 115.0
C-H: C#CCNS(=O)(=O)c1c[c]cc(Cl)c1 + [H] (hydrogen atom); 113.3
C-H: C#CCNS(=O)(=O)c1cc[c]c(Cl)c1 + [H] (hydrogen atom); 114.8
C-H: C#CCNS(=O)(=O)c1[c]c(Cl)ccc1 + [H] (hydrogen atom); 115.9

**CSC=CC=N**

C-S: [CH3] (methyl radical) + N=CC=C[S]; 67.4
C-S: C[S] + [CH]=CC=N; 88.3
C-C: [CH]=CSC + [CH]=N; 106.4
C-H: [CH2]SC=CC=N + [H] (hydrogen atom); 95.1
C-H: CS[C]=CC=N + [H] (hydrogen atom); 105.6
C-H: CSC=[C]C=N + [H] (hydrogen atom); 112.2
C-H: CSC=C[C]=N + [H] (hydrogen atom); 96.5
N-H: CSC=CC=[N] + [H] (hydrogen atom); 91.5

**COC1CCC=CC1C1CO1**

C-O: [CH3] (methyl radical) + [O]C1CCC=CC1C1CO1; 83.8
C-O: C[O] (methoxy radical) + [CH]1CCC=CC1C1CO1; 86.7
C-C: COC1[CH]C=CCC1 + [CH]1CO1; 81.7
C-H: [CH2]OC1CCC=CC1C1CO1 + [H] (hydrogen atom); 95.4
C-H: CO[C]1CCC=CC1C1CO1 + [H] (hydrogen atom); 95.4
C-H: COC1[CH]CC=CC1C1CO1 + [H] (hydrogen atom); 100.0
C-H: COC1C[CH]C=CC1C1CO1 + [H] (hydrogen atom); 85.2
C-H: COC1CC[C]=CC1C1CO1 + [H] (hydrogen atom); 109.9
C-H: COC1CCC=[C]C1C1CO1 + [H] (hydrogen atom); 110.2
C-H: COC1CCC=C[C]1C1CO1 + [H] (hydrogen atom); 81.9
C-H: COC1CCC=CC1[C]1CO1 + [H] (hydrogen atom); 103.0
C-H: COC1CCC=CC1C1[CH]O1 + [H] (hydrogen atom); 104.0

**CCc1cc(C2CC2)nc(C(F)(F)F)c1**

C-C: [CH3] (methyl radical) + [CH2]c1cc(C2CC2)nc(C(F)(F)F)c1; 78.9
C-C: [CH2]C (ethyl radical) + FC(F)(F)c1c[c]cc(C2CC2)n1; 103.3
C-C: CCc1c[c]nc(C(F)(F)F)c1 + [CH]1CC1; 112.3
C-C: CCc1c[c]nc(C2CC2)c1 + F[C](F)F; 105.0
C-F: CCc1cc([C](F)F)nc(C2CC2)c1 + [F] (fluorine atom); 119.7
C-H: [CH2]Cc1cc(C2CC2)nc(C(F)(F)F)c1 + [H] (hydrogen atom); 102.0
C-H: C[CH]c1cc(C2CC2)nc(C(F)(F)F)c1 + [H] (hydrogen atom); 88.1
C-H: CCc1[c]c(C2CC2)nc(C(F)(F)F)c1 + [H] (hydrogen atom); 113.5
C-H: CCc1cc([C]2CC2)nc(C(F)(F)F)c1 + [H] (hydrogen atom); 101.8
C-H: CCc1cc(C2[CH]C2)nc(C(F)(F)F)c1 + [H] (hydrogen atom); 109.0
C-H: CCc1[c]c(C(F)(F)F)nc(C2CC2)c1 + [H] (hydrogen atom); 114.8